# Bond lengths and angles of CCC[Si](C)(C)[C@@H]1CCN(C)[C@@H]1OC (computed, gas phase, atoms numbered as in the SMILES, hydrogens last)

bond,length (Å)
C1-C2,1.523
C2-C3,1.530
C3-Si4,1.875
Si4-C5,1.867
Si4-C6,1.875
Si4-C7,1.886
C7-C8,1.536
C8-C9,1.521
C9-N10,1.463
N10-C11,1.447
N10-C12,1.455
C12-O13,1.420
O13-C14,1.410
C12-C7,1.524
C1-H15,1.090
C1-H16,1.090
C1-H17,1.091
C2-H18,1.093
C2-H19,1.093
C3-H20,1.094
C3-H21,1.097
C5-H22,1.089
C5-H23,1.092
C5-H24,1.091
C6-H25,1.091
C6-H26,1.092
C6-H27,1.092
C7-H28,1.098
C8-H29,1.089
C8-H30,1.091
C9-H31,1.100
C9-H32,1.090
C11-H33,1.100
C11-H34,1.089
C11-H35,1.089
C12-H36,1.098
C14-H37,1.091
C14-H38,1.096
C14-H39,1.086

angle,value (degrees)
C1-C2-C3,112.5
C2-C3-Si4,114.9
C3-Si4-C5,111.0
C3-Si4-C6,109.4
C3-Si4-C7,109.1
C5-Si4-C6,108.7
C5-Si4-C7,111.8
C6-Si4-C7,106.6
Si4-C7-C8,117.1
Si4-C7-C12,116.7
C8-C7-C12,101.4
C7-C8-C9,101.7
C8-C9-N10,104.2
C9-N10-C11,113.5